Calculated isomers of C9H11NO2 (isolated molecules, 298.15 K, ±0.01 eV):

isomer	ΔH relative to the lowest isomer listed (eV)
COCc1cccc(/C=N\O)c1	0.096
COCc1cccc(/C=N/O)c1	0.000